Computed reaction enthalpies from bond strengths (isolated molecules, 298.15 K, bond dissociation enthalpies in kJ/mol, ±2 kJ/mol)

CCc1nccc(Cl)n1 + hydrogen ([H][H]) → Clc1ccncn1 + ethane (CC); broken C-C in CCc1nccc(Cl)n1 429.4, H-H in hydrogen ([H][H]) 435.4; formed C-H in Clc1ccncn1 458.2, C-H in ethane (CC) 422.8; ΔH 864.8 - 881.0 = -16.2 kJ/mol

COCC(O)C(C)=O + water (O) → methanol (CO) + COCC(O)C=O; broken C-C in COCC(O)C(C)=O 362.6, O-H in water (O) 496.4; formed C-O in methanol (CO) 384.1, C-H in COCC(O)C=O 380.3; ΔH 859.0 - 764.4 = 94.6 kJ/mol

COC1CCCCC1C=O + hydrogen sulfide (S) → O=CC1CCCCC1S + methanol (CO); broken C-O in COC1CCCCC1C=O 362.4, S-H in hydrogen sulfide (S) 380.5; formed C-S in O=CC1CCCCC1S 310.9, O-H in methanol (CO) 438.1; ΔH 742.9 - 749.0 = -6.1 kJ/mol

CC(=O)Nc1ncc(S)cn1 + hydrogen chloride (Cl) → CC(=O)Nc1ncc(Cl)cn1 + hydrogen sulfide (S); broken C-S in CC(=O)Nc1ncc(S)cn1 375.3, Cl-H in hydrogen chloride (Cl) 431.1; formed C-Cl in CC(=O)Nc1ncc(Cl)cn1 407.8, S-H in hydrogen sulfide (S) 380.5; ΔH 806.4 - 788.3 = 18.1 kJ/mol

CC(=O)Nc1cc(CN)ccn1 + hydrogen fluoride (F) → CC(=O)Nc1cc(F)ccn1 + methylamine (CN); broken C-C in CC(=O)Nc1cc(CN)ccn1 400.7, F-H in hydrogen fluoride (F) 570.3; formed C-F in CC(=O)Nc1cc(F)ccn1 530.0, C-H in methylamine (CN) 387.8; ΔH 971.0 - 917.8 = 53.2 kJ/mol